# Conformers, calculated (isolated molecules, atoms numbered as in the SMILES, hydrogens last, machine-learned potential, ±0.004 eV)

## O=C(CO)/N=C/CCl

{"conformer": "1", "shape": "O1-C2-C3-O4 5°; C2-C3-O4-H11 -6°; O1-C2-N5-C6 -50°; N5-C6-C7-Cl8 124°; hydrogen bond O4-H···O1 2.08 Å", "relative_energy_ev": 0.000}
{"conformer": "2", "shape": "O1-C2-C3-O4 158°; C2-C3-O4-H11 51°; O1-C2-N5-C6 -48°; N5-C6-C7-Cl8 125°", "relative_energy_ev": 0.109}
{"conformer": "3", "shape": "O1-C2-C3-O4 -160°; C2-C3-O4-H11 -49°; O1-C2-N5-C6 46°; N5-C6-C7-Cl8 129°", "relative_energy_ev": 0.115}
{"conformer": "4", "shape": "O1-C2-C3-O4 160°; C2-C3-O4-H11 49°; O1-C2-N5-C6 -47°; N5-C6-C7-Cl8 0°", "relative_energy_ev": 0.144}

## O=C(CO)/N=C/CF

{"conformer": "1", "shape": "O1-C2-C3-O4 6°; C2-C3-O4-H11 -7°; O1-C2-N5-C6 -47°; N5-C6-C7-F8 -2°; hydrogen bond O4-H···O1 2.08 Å", "relative_energy_ev": 0.000}
{"conformer": "2", "shape": "O1-C2-C3-O4 160°; C2-C3-O4-H11 49°; O1-C2-N5-C6 -44°; N5-C6-C7-F8 -158°", "relative_energy_ev": 0.071}
{"conformer": "3", "shape": "O1-C2-C3-O4 -159°; C2-C3-O4-H11 -49°; O1-C2-N5-C6 45°; N5-C6-C7-F8 1°", "relative_energy_ev": 0.083}
{"conformer": "4", "shape": "O1-C2-C3-O4 7°; C2-C3-O4-H11 -178°; O1-C2-N5-C6 -39°; N5-C6-C7-F8 149°", "relative_energy_ev": 0.169}

## O=C(CO)/N=C/O

{"conformer": "1", "shape": "O1-C2-C3-O4 2°; C2-C3-O4-H10 -3°; O1-C2-N5-C6 -27°; N5-C6-O7-H12 -2°; hydrogen bond O4-H···O1 2.06 Å", "relative_energy_ev": 0.000}
{"conformer": "2", "shape": "O1-C2-C3-O4 158°; C2-C3-O4-H10 39°; O1-C2-N5-C6 -27°; N5-C6-O7-H12 -1°; hydrogen bond O4-H···N5 2.19 Å", "relative_energy_ev": 0.113}
{"conformer": "3", "shape": "O1-C2-C3-O4 -4°; C2-C3-O4-H10 4°; O1-C2-N5-C6 33°; N5-C6-O7-H12 -178°; hydrogen bond O4-H···O1 2.07 Å", "relative_energy_ev": 0.187}
{"conformer": "4", "shape": "O1-C2-C3-O4 159°; C2-C3-O4-H10 39°; O1-C2-N5-C6 -31°; N5-C6-O7-H12 178°; hydrogen bond O4-H···N5 2.18 Å", "relative_energy_ev": 0.275}

## O=C(CO)/N=C\c1ccc(F)cc1

{"conformer": "1", "shape": "O1-C2-C3-O4 4°; C2-C3-O4-H16 -6°; O1-C2-N5-C6 -97°; N5-C6-C7-C8 -163°; hydrogen bond O4-H···O1 2.03 Å", "relative_energy_ev": 0.000}
{"conformer": "2", "shape": "O1-C2-C3-O4 -6°; C2-C3-O4-H16 9°; O1-C2-N5-C6 99°; N5-C6-C7-C8 162°; hydrogen bond O4-H···O1 2.04 Å", "relative_energy_ev": 0.000}

## O=C(CO)/N=C/c1ccc([N+](=O)[O-])cc1

{"conformer": "1", "shape": "O1-C2-C3-O4 6°; C2-C3-O4-H18 -7°; O1-C2-N5-C6 -40°; N5-C6-C7-C8 1°; C9-C10-N11-O12 -1°; hydrogen bond O4-H···O1 2.08 Å", "relative_energy_ev": 0.000}
{"conformer": "2", "shape": "O1-C2-C3-O4 -158°; C2-C3-O4-H18 -45°; O1-C2-N5-C6 40°; N5-C6-C7-C8 2°; C9-C10-N11-O12 179°", "relative_energy_ev": 0.107}
{"conformer": "3", "shape": "O1-C2-C3-O4 1°; C2-C3-O4-H18 -180°; O1-C2-N5-C6 -3°; N5-C6-C7-C8 1°; C9-C10-N11-O12 -180°", "relative_energy_ev": 0.224}

## O=C(CO)/N=C\c1ccco1

{"conformer": "1", "shape": "O1-C2-C3-O4 -7°; C2-C3-O4-H14 11°; O1-C2-N5-C6 91°; N5-C6-C7-C8 -6°; hydrogen bond O4-H···O1 2.05 Å", "relative_energy_ev": 0.000}
{"conformer": "2", "shape": "O1-C2-C3-O4 -4°; C2-C3-O4-H14 4°; O1-C2-N5-C6 91°; N5-C6-C7-C8 -177°; hydrogen bond O4-H···O1 2.03 Å", "relative_energy_ev": 0.004}